Relaxed molecules: calculated positions (Å); atoms in the order of the SMILES, hydrogens last

CC(C)CN(C)/C=C/C(N)=O:

Bonds of each atom but hydrogen, with their lengths:
C1: C2 1.523, H12 1.091, H13 1.092, H14 1.089
C2: C1 1.523, C3 1.521, C4 1.529, H15 1.094
C3: C2 1.521, H16 1.089, H17 1.089, H18 1.093
C4: C2 1.529, N5 1.449, H19 1.093, H20 1.093
N5: C4 1.449, C6 1.442, C7 1.352
C6: N5 1.442, H21 1.090, H22 1.088, H23 1.095
C7: N5 1.352, C8 1.352, H24 1.085
C8: C7 1.352, C9 1.467, H25 1.080
C9: C8 1.467, N10 1.374, O11 1.223
N10: C9 1.374, H26 1.004, H27 1.002
O11: C9 1.223

Angles: C1–C2–C3 111°, C1–C2–C4 109°, C3–C2–C4 111°, C2–C4–N5 115°, C4–N5–C6 118°, C4–N5–C7 120°, C6–N5–C7 119°, N5–C7–C8 127°, C7–C8–C9 118°, C8–C9–N10 115°, C8–C9–O11 124°, N10–C9–O11 121°

C7=C8 E: N5 and C9 on opposite sides

atom x y z
C1 -3.173 -1.177 -1.009
C2 -1.828 -0.462 -0.984
C3 -1.924 0.870 -0.255
C4 -0.785 -1.376 -0.340
N5 0.556 -0.828 -0.306
C6 1.235 -0.625 -1.562
C7 0.997 -0.176 0.793
C8 2.085 0.621 0.891
C9 2.404 1.187 2.206
N10 3.523 1.983 2.238
O11 1.762 0.967 3.223
H12 -3.114 -2.126 -1.543
H13 -3.513 -1.383 0.008
H14 -3.931 -0.563 -1.494
H15 -1.519 -0.274 -2.017
H16 -0.970 1.396 -0.246
H17 -2.663 1.515 -0.728
H18 -2.229 0.716 0.783
H19 -0.757 -2.328 -0.876
H20 -1.081 -1.590 0.690
H21 2.299 -0.827 -1.442
H22 0.831 -1.312 -2.302
H23 1.119 0.399 -1.931
H24 0.413 -0.330 1.694
H25 2.719 0.847 0.046
H26 3.658 2.517 3.077
H27 3.890 2.359 1.385

C=C[C@H](C)C[C@H]([SiH3])C=C:

Bonds of each atom but hydrogen, with their lengths:
C1: C2 1.332, H10 1.082, H11 1.080
C2: C1 1.332, C3 1.499, H12 1.087
C3: C2 1.499, C4 1.527, C5 1.532, H13 1.095
C4: C3 1.527, H14 1.090, H15 1.089, H16 1.092
C5: C3 1.532, C6 1.529, H17 1.096, H18 1.093
C6: C5 1.529, Si7 1.888, C8 1.500, H19 1.096
Si7: C6 1.888, H20 1.478, H21 1.477, H22 1.478
C8: C6 1.500, C9 1.334, H23 1.085
C9: C8 1.334, H24 1.081, H25 1.080

Angles: C1–C2–C3 125°, C2–C3–C4 110°, C2–C3–C5 111°, C4–C3–C5 110°, C3–C5–C6 115°, C5–C6–Si7 112°, C5–C6–C8 114°, Si7–C6–C8 107°, C6–C8–C9 126°

C3 [C@H]: H13, C4, C5 anticlockwise seen from C2
C6 [C@H]: H19, Si7, C8 anticlockwise seen from C5

atom x y z
C1 2.718 -0.540 -1.135
C2 2.106 0.124 -0.156
C3 0.892 0.987 -0.328
C4 1.213 2.434 0.039
C5 -0.269 0.478 0.533
C6 -0.715 -0.951 0.222
Si7 -1.437 -1.118 -1.514
C8 -1.734 -1.488 1.183
C9 -2.443 -0.776 2.061
H10 2.350 -0.497 -2.152
H11 3.598 -1.138 -0.949
H12 2.496 0.060 0.857
H13 0.601 0.953 -1.383
H14 2.013 2.828 -0.587
H15 0.335 3.067 -0.081
H16 1.537 2.499 1.080
H17 0.030 0.535 1.586
H18 -1.112 1.164 0.415
H19 0.159 -1.611 0.249
H20 -0.409 -0.958 -2.564
H21 -2.051 -2.453 -1.668
H22 -2.472 -0.079 -1.701
H23 -1.914 -2.556 1.123
H24 -2.320 0.292 2.172
H25 -3.170 -1.257 2.698

C=C(C)CC(O)(O)CCl:

Bonds of each atom but hydrogen, with their lengths:
C1: C2 1.337, H10 1.080, H11 1.083
C2: C1 1.337, C3 1.499, C4 1.507
C3: C2 1.499, H12 1.091, H13 1.089, H14 1.088
C4: C2 1.507, C5 1.534, H15 1.089, H16 1.090
C5: C4 1.534, O6 1.398, O7 1.403, C8 1.522
O6: C5 1.398, H17 0.964
O7: C5 1.403, H18 0.963
C8: C5 1.522, Cl9 1.781, H19 1.085, H20 1.085
Cl9: C8 1.781

Angles: C1–C2–C3 122°, C1–C2–C4 121°, C3–C2–C4 117°, C2–C4–C5 112°, C4–C5–O6 112°, C4–C5–O7 107°, C4–C5–C8 109°, O6–C5–O7 111°, O6–C5–C8 106°, O7–C5–C8 111°, C5–C8–Cl9 111°

atom x y z
C1 -2.181 -0.091 -0.915
C2 -1.285 0.562 -0.168
C3 -1.142 2.054 -0.211
C4 -0.355 -0.193 0.747
C5 0.965 -0.563 0.059
O6 0.749 -1.321 -1.096
O7 1.629 0.638 -0.235
C8 1.790 -1.433 0.997
Cl9 3.420 -1.727 0.342
H10 -2.838 0.438 -1.590
H11 -2.291 -1.166 -0.849
H12 -1.348 2.478 0.773
H13 -1.834 2.494 -0.927
H14 -0.124 2.333 -0.475
H15 -0.825 -1.121 1.068
H16 -0.124 0.405 1.629
H17 0.084 -0.855 -1.616
H18 2.481 0.397 -0.614
H19 1.313 -2.399 1.129
H20 1.918 -0.932 1.951

FC(F)/C=C/C=N\c1ccc(C(F)(F)F)cc1:

Bonds of each atom but hydrogen, with their lengths:
F1: C2 1.359
C2: F1 1.359, F3 1.359, C4 1.487, H18 1.088
F3: C2 1.359
C4: C2 1.487, C5 1.335, H19 1.084
C5: C4 1.335, C6 1.463, H20 1.084
C6: C5 1.463, N7 1.277, H21 1.087
N7: C6 1.277, C8 1.410
C8: N7 1.410, C9 1.394, C17 1.393
C9: C8 1.394, C10 1.387, H22 1.081
C10: C9 1.387, C11 1.391, H23 1.079
C11: C10 1.391, C12 1.497, C16 1.391
C12: C11 1.497, F13 1.338, F14 1.339, F15 1.342
F13: C12 1.338
F14: C12 1.339
F15: C12 1.342
C16: C11 1.391, C17 1.388, H24 1.080
C17: C8 1.393, C16 1.388, H25 1.080

Angles: F1–C2–F3 107°, F1–C2–C4 110°, F3–C2–C4 110°, C2–C4–C5 122°, C4–C5–C6 121°, C5–C6–N7 127°, C6–N7–C8 119°, N7–C8–C9 120°, N7–C8–C17 120°, C9–C8–C17 120°, C8–C9–C10 120°, C9–C10–C11 120°, C10–C11–C12 120°, C10–C11–C16 120°, C12–C11–C16 120°, C11–C12–F13 112°, C11–C12–F14 112°, C11–C12–F15 112°, F13–C12–F14 107°, F13–C12–F15 107°, F14–C12–F15 107°, C11–C16–C17 120°, C8–C17–C16 120°

C4=C5 E: C2 and C6 on opposite sides
C6=N7 Z: C5 and C8 on the same side

atom x y z
F1 3.261 -1.801 3.438
C2 3.275 -1.051 2.305
F3 4.576 -0.755 2.049
C4 2.706 -1.834 1.176
C5 1.642 -1.417 0.485
C6 1.099 -2.204 -0.622
N7 0.092 -1.908 -1.349
C8 -0.608 -0.708 -1.106
C9 -0.245 0.458 -1.779
C10 -0.967 1.626 -1.582
C11 -2.059 1.631 -0.720
C12 -2.809 2.902 -0.471
F13 -4.092 2.676 -0.168
F14 -2.787 3.714 -1.535
F15 -2.288 3.595 0.553
C16 -2.430 0.466 -0.056
C17 -1.709 -0.704 -0.252
H18 2.744 -0.122 2.501
H19 3.207 -2.767 0.946
H20 1.157 -0.480 0.732
H21 1.608 -3.138 -0.845
H22 0.597 0.439 -2.457
H23 -0.687 2.530 -2.101
H24 -3.282 0.471 0.608
H25 -1.996 -1.617 0.249